# Calculated electron affinities of radicals (isolated molecules, 298.15 K, from a machine-learned potential, ±0.5 kcal/mol)

radical: anion | electron affinity (kcal/mol)
COCC([O])COS(C)(=O)=O: COCC([O-])COS(C)(=O)=O | 69.3
[CH2]S(=O)(=O)OCC(O)COC: [CH2-]S(=O)(=O)OCC(O)COC | 64.3